**Proton affinities, calculated (isolated molecules, 298.15 K, from a machine-learned potential, ±0.6 kcal/mol)**

CC(=O)C(N)C(=O)NCCc1ccccc1:

| ion formed | atom | proton affinity (kcal/mol) |
| --- | --- | --- |
| CC(=O)C([NH3+])C(=O)NCCc1ccccc1 | N | 225.3 |
| CC(=O)C(N)C(=[OH+])NCCc1ccccc1 | O | 222.0 |

CC(=O)C(N)C(=O)NCS:

| ion formed | atom | proton affinity (kcal/mol) |
| --- | --- | --- |
| CC(=O)C([NH3+])C(=O)NCS | N | 217.6 |
| CC(=O)C(N)C(=[OH+])NCS | O | 214.2 |